Geometry of CCC/C=C\c1cccc(Br)c1, C11H13Br (computed, gas phase, Å, at the energy minimum)

Rotational constants (GHz): 0.764, 0.449, 0.292

25
CCC/C=C\c1cccc(Br)c1 C11H13Br
C -3.52 -0.11 -0.44
C -2.39 -1.07 -0.14
C -1.21 -0.89 -1.09
C -0.08 -1.82 -0.81
C 1.11 -1.53 -0.27
C 1.58 -0.21 0.19
C 2.91 0.15 -0.02
C 3.39 1.39 0.39
C 2.56 2.29 1.04
C 1.24 1.92 1.27
Br 0.08 3.11 2.18
C 0.75 0.69 0.87
H -3.19 0.93 -0.34
H -4.36 -0.25 0.24
H -3.89 -0.24 -1.46
H -2.74 -2.10 -0.20
H -2.04 -0.93 0.89
H -1.57 -1.07 -2.11
H -0.87 0.15 -1.06
H -0.24 -2.86 -1.09
H 1.84 -2.33 -0.19
H 3.58 -0.54 -0.53
H 4.42 1.66 0.21
H 2.92 3.25 1.37
H -0.27 0.42 1.10